Distorted molecules, calculated positions (Å) and forces (eV/Å, ±0.009). Atoms in the order of the SMILES, hydrogens last

# C=CC/C=C/C(=C)CCl

Energy above the relaxed shape: 3.959 eV

20
positions, forces
C -0.430 1.832 2.329 -1.315 -4.594 6.730
C -0.530 0.564 2.840 1.480 1.726 -4.905
C -0.392 -0.687 1.991 -2.337 -1.697 1.096
C -0.581 -0.514 0.547 4.643 0.921 -2.930
C 0.643 -0.793 -0.290 -9.573 3.622 -1.483
C 0.528 -0.525 -1.798 6.060 -1.397 -1.154
C 1.674 -0.849 -2.547 0.314 -2.597 6.839
C -0.431 0.174 -2.653 -3.358 0.434 6.830
Cl -0.512 1.887 -1.919 -0.134 0.235 -0.263
H -0.407 2.627 2.974 -0.332 1.978 1.174
H -0.202 1.876 1.417 1.721 0.985 -7.185
H -0.753 0.304 3.767 -0.787 -0.349 4.311
H -1.326 -1.276 2.326 1.150 0.362 -0.240
H 0.449 -1.396 2.210 -0.467 1.043 0.060
H -1.415 0.213 0.244 1.322 -1.455 -0.014
H 1.391 -1.344 0.093 2.581 -1.644 1.004
H 2.543 -1.519 -1.860 -2.312 2.128 -2.712
H 1.672 -0.739 -3.557 0.584 0.233 -2.623
H -0.320 0.416 -3.637 0.469 -0.552 -2.510
H -1.385 -0.241 -2.187 0.286 0.618 -2.023

# C[S@](=O)CSC(=O)Cc1ccc(Cl)cc1

Energy above the relaxed shape: 3.457 eV

26
positions, forces
C 0.619 -2.094 -1.183 -7.109 1.860 6.071
S -0.719 -2.892 -2.090 -0.083 4.502 -2.943
O -0.769 -1.955 -3.370 0.005 -2.542 2.179
C -2.073 -2.239 -1.043 -1.104 -3.818 0.108
S -2.372 -0.542 -0.753 -0.429 -0.251 -2.194
C -1.694 -0.451 0.730 3.318 -3.249 7.232
O -1.212 -1.429 1.499 -2.029 3.263 -3.723
C -1.508 0.892 1.332 0.630 3.266 -0.156
C -0.026 1.378 1.031 -5.414 0.289 -4.092
C 0.962 1.095 1.834 2.431 -3.300 5.274
C 2.274 1.403 1.651 -1.098 2.140 -4.114
C 2.415 2.094 0.389 4.856 -1.041 2.295
Cl 4.140 2.428 -0.151 -1.060 -0.111 0.688
C 1.521 2.373 -0.537 -3.908 0.302 -2.616
C 0.133 1.936 -0.238 3.459 1.606 0.935
H 1.427 -2.199 -1.681 5.576 -0.736 -3.212
H 0.572 -2.600 -0.126 0.628 1.007 -1.832
H 0.294 -0.933 -1.029 0.945 -2.799 -0.601
H -3.004 -2.669 -1.487 0.750 0.471 -0.107
H -1.933 -2.933 -0.156 -0.277 1.573 -0.154
H -2.136 1.699 0.850 0.339 -1.007 0.308
H -1.670 1.038 2.423 -0.086 -1.005 -0.730
H 0.726 0.392 2.673 0.111 0.931 -0.449
H 3.115 1.149 2.205 0.968 -0.429 1.036
H 1.895 2.870 -1.495 -1.057 -0.829 1.457
H -0.705 2.245 -0.813 -0.365 -0.094 -0.661

# Cc1ccc(CSCN(C)C)cc1

Energy above the relaxed shape: 7.530 eV

30
positions, forces
C 0.696 -3.842 -2.211 -3.777 1.125 3.598
C 0.837 -2.372 -1.803 -3.392 -0.081 -0.397
C 2.008 -1.732 -1.652 4.726 0.490 1.445
C 2.133 -0.367 -1.212 -0.479 -5.410 -2.222
C 1.001 0.256 -1.162 -5.628 6.701 2.910
C 0.939 1.737 -0.620 8.804 -0.283 -1.413
S 1.487 1.996 1.197 -0.625 0.076 -3.028
C 0.084 1.080 1.644 0.959 1.563 6.581
N -1.236 1.634 1.490 1.063 0.845 -0.037
C -2.175 0.672 1.844 -2.835 -4.376 0.566
C -1.503 2.919 2.257 3.399 0.442 -3.886
C -0.346 -0.144 -1.284 19.118 -19.983 -7.037
C -0.374 -1.602 -1.626 2.787 4.300 0.833
H 0.662 -4.510 -1.295 -0.078 0.860 -0.755
H -0.285 -3.996 -2.715 1.003 0.025 0.016
H 1.498 -4.153 -2.703 3.146 -1.274 -2.648
H 3.018 -2.293 -1.671 -1.829 0.605 -0.344
H 3.012 0.109 -1.087 2.799 1.215 0.524
H 0.120 2.310 -0.799 -2.341 1.405 -0.671
H 2.072 2.278 -1.269 -3.563 -1.002 1.709
H 0.252 0.065 1.423 -0.660 -1.127 -0.681
H 0.435 1.112 2.958 -1.346 -0.544 -2.716
H -3.186 0.891 1.483 0.086 0.682 0.304
H -2.112 -0.414 1.358 0.873 2.236 0.633
H -2.279 0.401 2.958 0.395 0.696 -1.102
H -2.425 3.302 1.827 -0.068 0.122 0.594
H -1.437 2.786 3.311 -0.237 -0.151 0.904
H -0.584 3.629 1.871 -2.383 -1.454 1.244
H -0.920 0.377 -1.065 -16.888 14.190 5.646
H -1.281 -1.958 -1.863 -3.027 -1.896 -0.568

# C=CCCCC(Cl)Cl

Energy above the relaxed shape: 3.702 eV

18
positions, forces
C -0.862 -1.438 1.582 -0.292 0.108 1.610
C -0.901 -0.053 1.369 2.566 -7.298 7.041
C -1.164 0.392 0.153 -1.690 11.297 -2.967
C -0.058 1.374 -0.535 0.478 -0.404 5.700
C 1.262 0.672 -0.527 -1.611 -2.697 -4.716
C 1.048 -0.755 -1.477 2.404 2.431 1.111
Cl 0.421 -0.284 -3.036 0.150 -0.525 -0.243
Cl 2.633 -1.729 -1.491 -0.822 0.904 -0.402
H -0.411 -1.868 2.664 -1.639 1.026 -3.233
H -1.425 -2.111 0.847 1.351 0.585 1.124
H -0.538 0.319 2.325 0.066 1.681 -0.821
H -2.012 1.335 0.280 1.497 -2.419 -0.328
H -1.613 -0.227 -0.455 -1.837 -3.456 -3.259
H -0.400 1.789 -1.429 -0.340 0.679 -1.213
H 0.122 2.178 0.366 -0.765 -1.224 -2.484
H 1.420 0.156 0.334 0.916 -0.545 2.918
H 2.065 1.247 -0.929 0.708 0.094 -0.108
H 0.457 -1.473 -0.976 -1.139 -0.239 0.272